Proton affinities, computed (isolated molecules, 298.15 K, from a machine-learned potential, ±0.6 kcal/mol)

N#Cc1ccccc1Cl

ion formed	atom	proton affinity (kcal/mol)
[NH+]#Cc1ccccc1Cl	N	193.0

CSC1CCC(C(C)(C)C)CC1C(F)(F)F

ion formed	atom	proton affinity (kcal/mol)
C[SH+]C1CCC(C(C)(C)C)CC1C(F)(F)F	S	205.1